# Computed conformers (gas phase, atoms numbered as in the SMILES, hydrogens last, ±0.4 kJ/mol)

## C[C@]12CCC[C@H]1C[C@@H](NC(=O)[C@H]1CCCNC[C@H]1C(F)F)O2

conformer	shape	relative energy (kJ/mol)
1	C7-C8-N9-C10 -81°; C8-N9-C10-O11 14°; N9-C10-C12-C13 22°; C17-C18-C19-F20 -173°	0.0
2	C7-C8-N9-C10 -81°; C8-N9-C10-O11 2°; N9-C10-C12-C13 -77°; C17-C18-C19-F20 -55°; hydrogen bond N9-H···N16 1.91 Å	3.8
3	C7-C8-N9-C10 -77°; C8-N9-C10-O11 7°; N9-C10-C12-C13 -166°; C17-C18-C19-F20 70°	9.0
4	C7-C8-N9-C10 -149°; C8-N9-C10-O11 16°; N9-C10-C12-C13 94°; C17-C18-C19-F20 -54°	14.2
5	C7-C8-N9-C10 -73°; C8-N9-C10-O11 5°; N9-C10-C12-C13 128°; C17-C18-C19-F20 54°	14.3

## c1c(C[C@H]2CCC[C@H]3CCSC[C@H]3CN2)nnc2nn[nH]c12

conformer	shape	relative energy (kJ/mol)
1	C1-C2-C3-C4 -114°; C2-C3-C4-C5 159°; C7 on C8 axial; C14 on C13 equatorial; hydrogen bond N15-H···N16 2.18 Å	0.0
2	C1-C2-C3-C4 -97°; C2-C3-C4-C5 170°; C7 on C8 axial; C14 on C13 equatorial	2.0
3	C1-C2-C3-C4 -93°; C2-C3-C4-C5 -76°; C7 on C8 axial; C14 on C13 equatorial	6.8
4	C1-C2-C3-C4 81°; C2-C3-C4-C5 60°; C7 on C8 axial; C14 on C13 equatorial	12.7

## c1c(C[C@H]2CCC[C@H]3CCSC[C@@H]3CN2)nnc2nn[nH]c12

conformer	shape	relative energy (kJ/mol)
1	C1-C2-C3-C4 105°; C2-C3-C4-C5 175°; C7 on C8 equatorial; C14 on C13 equatorial	0.0
2	C1-C2-C3-C4 -115°; C2-C3-C4-C5 157°; C7 on C8 equatorial; C14 on C13 equatorial; hydrogen bond N15-H···N16 2.20 Å	0.9
3	C1-C2-C3-C4 -69°; C2-C3-C4-C5 -58°; C7 on C8 equatorial; C14 on C13 equatorial	4.8
4	C1-C2-C3-C4 -113°; C2-C3-C4-C5 59°; C7 on C8 equatorial; C14 on C13 equatorial	10.1
5	C1-C2-C3-C4 76°; C2-C3-C4-C5 59°; C7 on C8 equatorial; C14 on C13 equatorial	13.8

## c1c(C[C@H]2CCC[C@@H]3CCSC[C@H]3CN2)nnc2nn[nH]c12

conformer	shape	relative energy (kJ/mol)
1	C1-C2-C3-C4 -78°; C2-C3-C4-C5 -57°; C7 on C8 equatorial; C14 on C13 equatorial	0.0
2	C1-C2-C3-C4 -95°; C2-C3-C4-C5 170°; C7 on C8 equatorial; C14 on C13 equatorial; hydrogen bond N15-H···N16 2.16 Å	1.3
3	C1-C2-C3-C4 -100°; C2-C3-C4-C5 167°; hydrogen bond N15-H···N16 2.17 Å	6.9
4	C1-C2-C3-C4 106°; C2-C3-C4-C5 178°	7.7
5	C1-C2-C3-C4 93°; C2-C3-C4-C5 -70°	11.9

## c1c(C[C@H]2CCC[C@@H]3CCSC[C@@H]3CN2)nnc2nn[nH]c12

conformer	shape	relative energy (kJ/mol)
1	C1-C2-C3-C4 -96°; C2-C3-C4-C5 172°; C7 on C8 axial; C14 on C13 equatorial	0.0
2	C1-C2-C3-C4 -89°; C2-C3-C4-C5 176°; C7 on C8 axial; C14 on C13 equatorial	0.3
3	C1-C2-C3-C4 103°; C2-C3-C4-C5 177°; C7 on C8 axial; C14 on C13 equatorial	1.5
4	C1-C2-C3-C4 -110°; C2-C3-C4-C5 62°; C7 on C8 axial; C14 on C13 equatorial	4.7

## OB(O)[C@H](Br)Oc1n[nH]c(Oc2nnno2)n1

conformer	shape	relative energy (kJ/mol)
1	H18-O1-B2-O3 -178°; O1-B2-O3-H19 -3°; O1-B2-C4-Br5 101°; B2-C4-O6-C7 -172°; C4-O6-C7-N8 -161°; hydrogen bond N9-H···N13 2.12 Å	0.0
2	H18-O1-B2-O3 -177°; O1-B2-O3-H19 6°; O1-B2-C4-Br5 -14°; B2-C4-O6-C7 50°; C4-O6-C7-N8 170°	16.6
3	H18-O1-B2-O3 -2°; O1-B2-O3-H19 -178°; O1-B2-C4-Br5 -80°; B2-C4-O6-C7 -172°; C4-O6-C7-N8 -162°	17.2
4	H18-O1-B2-O3 -5°; O1-B2-O3-H19 2°; O1-B2-C4-Br5 -87°; B2-C4-O6-C7 -167°; C4-O6-C7-N8 6°; hydrogen bond N9-H···N13 2.12 Å	21.6
5	H18-O1-B2-O3 -179°; O1-B2-O3-H19 178°; O1-B2-C4-Br5 -83°; B2-C4-O6-C7 -76°; C4-O6-C7-N8 0°	34.7